**Calculated conformers of Cc1ccc(C/N=C/[SiH3])cc1 (gas phase, atoms numbered as in the SMILES, hydrogens last, machine-learned potential, ±0.004 eV)**

conformer: shape, ΔE (eV)
1: C4-C5-C6-N7 -56°; C5-C6-N7-C8 -121°, 0.000
2: C4-C5-C6-N7 -61°; C5-C6-N7-C8 -119°, 0.000
3: C4-C5-C6-N7 -136°; C5-C6-N7-C8 -118°, 0.016